**Calculated conformers of CO[C@]1([N+](=O)[O-])C[C@](Br)(S(N)(=O)=O)[C@H](C=O)c2ccncc21 (gas phase, atoms numbered as in the SMILES, hydrogens last, ±0.4 kJ/mol)**

conformer,shape,ΔE (kJ/mol)
1,C1-O2-C3-N4 68°; O2-C3-N4-O5 94°; C7-C8-S10-N11 -174°; C8-S10-N11-H28 -112°; C8-C14-C15-O16 125°,0.0
2,C1-O2-C3-N4 -78°; O2-C3-N4-O5 5°; C7-C8-S10-N11 178°; C8-S10-N11-H28 -105°; C8-C14-C15-O16 140°,1.2
3,C1-O2-C3-N4 -79°; O2-C3-N4-O5 -173°; C7-C8-S10-N11 62°; C8-S10-N11-H28 -133°; C8-C14-C15-O16 -163°,1.4
4,C1-O2-C3-N4 -85°; O2-C3-N4-O5 9°; C7-C8-S10-N11 41°; C8-S10-N11-H28 -91°; C8-C14-C15-O16 118°; hydrogen bond N11-H···O2 2.23 Å,3.6